Distorted molecules, calculated positions (nm) and forces (kJ/mol/nm, ±9). Atoms in the order of the SMILES, hydrogens last

C=NC[S@@](C)=O

Energy above the relaxed shape: 686.5 kJ/mol

atom x y z Fx Fy Fz
C1 0.1829 -0.0903 -0.0933 -13394 13202 -579
N2 0.0259 -0.0903 -0.0983 6229 1590 384
C3 -0.0355 0.0603 -0.1028 1599 -6869 4798
S4 -0.0385 0.1199 0.0625 -4063 1029 -178
C5 -0.1195 -0.0266 0.1612 -10730 10600 -1256
O6 0.0928 0.1296 0.1154 3568 -1 976
H7 0.2175 0.0083 -0.1116 1132 137 160
H8 0.2118 -0.1720 -0.0941 5350 -12780 44
H9 0.0105 0.1106 -0.1690 3440 4061 -4060
H10 -0.1242 0.0307 -0.1351 -4196 -409 -1031
H11 -0.2312 -0.0194 0.1068 2591 -880 982
H12 -0.0674 -0.0858 0.1233 7903 -10011 -3694
H13 -0.1419 0.0405 0.2338 572 331 3454

CP(C)[C@@H](C=O)Cc1cccs1

Energy above the relaxed shape: 41.7 kJ/mol

atom x y z Fx Fy Fz
C1 -0.3007 0.0345 -0.1684 -1144 198 -51
P2 -0.2353 0.0533 0.0014 -262 -401 63
C3 -0.1939 0.2289 -0.0035 280 468 999
C4 -0.0657 -0.0248 -0.0140 -247 -199 163
C5 -0.0015 0.0208 -0.1382 2862 2660 -932
O6 0.0791 0.1203 -0.1453 -2642 -3051 289
C7 0.0146 0.0035 0.1114 1074 -912 642
C8 0.1425 -0.0818 0.1202 513 1049 -767
C9 0.2733 -0.0475 0.0767 -2931 412 697
C10 0.3631 -0.1519 0.0962 570 -493 -101
C11 0.3048 -0.2627 0.1501 250 -1935 586
S12 0.1361 -0.2417 0.1795 709 102 -130
H13 -0.3088 -0.0696 -0.1945 80 -525 -24
H14 -0.2424 0.0834 -0.2457 -14 264 -55
H15 -0.4069 0.0711 -0.1696 999 -51 -9
H16 -0.1492 0.2574 0.0942 -200 -88 -631
H17 -0.1259 0.2551 -0.0834 156 117 -189
H18 -0.2869 0.2846 -0.0128 -48 54 -78
H19 -0.0843 -0.1324 -0.0195 -85 -13 -170
H20 -0.0246 -0.0353 -0.2318 19 346 448
H21 0.0480 0.1054 0.1121 -29 624 37
H22 -0.0456 -0.0156 0.2019 78 166 -387
H23 0.2891 0.0519 0.0372 323 -168 -85
H24 0.4666 -0.1471 0.0677 181 -59 67
H25 0.3506 -0.3627 0.1757 -492 1435 -383